**Computed reaction thermochemistry (gas phase, 298.15 K, from a machine-learned potential, ±3 kJ/mol)**

reaction	heat of reaction (kJ/mol)	Gibbs energy of reaction (kJ/mol)
OC1CCC(C(F)(F)F)C1 + chlorine (ClCl) ⇌ OC1(Cl)CCC(C(F)(F)F)C1 + hydrogen chloride (Cl)	-143	-139
OC1CCC(C(F)(F)F)C1 ⇌ FC(F)(F)C1CC=CC1 + water (O)	40	-8
OC1CCC(Cc2ccccc2)C1 + chlorine (ClCl) ⇌ OC1CCC(Cc2cccc(Cl)c2)C1 + hydrogen chloride (Cl)	-125	-121
OC1CCC(Cc2ccccc2)C1 + chlorine (ClCl) ⇌ OC1CCC(Cc2ccccc2Cl)C1 + hydrogen chloride (Cl)	-126	-121
OC1CCC(Cl)C1 ⇌ ClC1C=CCC1 + water (O)	38	-11
OC1CCC(Cl)C1 + chlorine (ClCl) ⇌ OC1CC(Cl)C(Cl)C1 + hydrogen chloride (Cl)	-126	-124
OC1CCC(c2ccccc2)C1 + chlorine (ClCl) ⇌ OC1CCC(c2cccc(Cl)c2)C1 + hydrogen chloride (Cl)	-125	-123
OC1CCC(c2ccccc2)C1 + nitric acid (O[N+](=O)[O-]) ⇌ O=[N+]([O-])c1cccc(C2CCC(O)C2)c1 + water (O)	-132	-125
OCC1CCC(C2CC2)C1 + hydrogen ([H][H]) ⇌ CC(C)C1CCC(CO)C1	-157	-122
OCC1CCC(C2CC2)C1 + hydrogen ([H][H]) ⇌ CCCC1CCC(CO)C1	-151	-120
OCC1CCC(CO)C1 + chlorine (ClCl) ⇌ OCC1CC(Cl)C(CO)C1 + hydrogen chloride (Cl)	-144	-137
OCC1CCC(CO)C1 ⇌ C=C1CCC(CO)C1 + water (O)	26	-22